## Electron affinities of radicals (calculated, isolated molecules, 298.15 K, ±0.4 kcal/mol)

radical: anion; electron affinity (kcal/mol)
- N#C[CH]OB(O)O: N#C[CH-]OB(O)O; 42.3
- N#CCOB([O])O: N#CCOB([O-])O; 89.3
- N#Cc1ccc(COB([O])O)cc1: N#Cc1ccc(COB([O-])O)cc1; 87.0